Calculated positions (Å) and forces (eV/Å, ±0.009), one bond to hydrogen stretched or pressed. Atoms in the order of the SMILES, hydrogens last

molecule                        bond    relaxed length (Å)  length (Å)  force on H, away from its neighbour (eV/Å)  energy above the relaxed shape (eV)
C=C[C@H](S/C=C/c1ccccc1)C(=O)O  C3–H19  1.09                1.42        -4.51                                       1.00
C/N=C(/C)c1ccc(Cl)cc1           C1–H13  1.08                1.20        -2.64                                       0.16
C=C/C=C\C(=C)C(C)C              C3–H13  1.09                1.00        3.81                                        0.15

C=C[C@H](S/C=C/c1ccccc1)C(=O)O:

Positions:
C1 -3.64 -1.54 -1.67
C2 -2.58 -0.74 -1.59
C3 -1.56 -0.63 -2.67
S4 0.07 -1.31 -2.18
C5 0.41 -0.36 -0.75
C6 1.05 -0.89 0.30
C7 1.50 -0.16 1.49
C8 1.41 1.23 1.60
C9 1.82 1.88 2.76
C10 2.35 1.14 3.82
C11 2.45 -0.24 3.72
C12 2.03 -0.88 2.56
C13 -1.34 0.80 -3.11
O14 -1.32 1.75 -2.37
O15 -1.13 0.89 -4.43
H16 -3.81 -2.16 -2.55
H17 -4.35 -1.61 -0.87
H18 -2.41 -0.13 -0.71
H19 -1.92 -1.41 -3.80
H20 0.14 0.69 -0.80
H21 1.26 -1.96 0.29
H22 1.02 1.82 0.78
H23 1.75 2.95 2.83
H24 2.68 1.65 4.72
H25 2.86 -0.82 4.53
H26 2.11 -1.96 2.48
H27 -0.94 1.82 -4.62

Forces:
C1 -0.04 0.02 0.08
C2 -0.09 -0.24 -0.33
C3 -0.90 -2.13 -2.84
S4 -0.11 -0.09 -0.19
C5 -0.02 0.02 0.02
C6 0.00 -0.02 -0.01
C7 0.02 0.03 0.02
C8 0.00 -0.03 0.03
C9 0.00 0.00 -0.01
C10 0.00 0.01 -0.01
C11 0.01 -0.01 0.01
C12 -0.02 -0.01 -0.04
C13 -0.07 -0.17 -0.41
O14 -0.01 -0.07 0.07
O15 0.02 0.09 0.02
H16 0.02 0.01 -0.01
H17 0.00 0.00 0.02
H18 0.04 0.03 0.00
H19 1.14 2.51 3.57
H20 0.00 0.02 0.01
H21 -0.01 0.01 0.00
H22 0.00 0.01 -0.01
H23 0.00 0.00 0.00
H24 0.00 0.00 0.00
H25 0.00 0.00 0.01
H26 0.00 0.01 0.01
H27 0.01 -0.01 0.01

C/N=C(/C)c1ccc(Cl)cc1:

Positions:
C1 2.27 -1.30 -0.62
N2 1.77 -0.28 -1.53
C3 0.68 0.33 -1.28
C4 0.19 1.34 -2.28
C5 -0.16 0.15 -0.06
C6 -1.50 -0.24 -0.17
C7 -2.29 -0.39 0.96
C8 -1.75 -0.13 2.21
Cl9 -2.73 -0.31 3.62
C10 -0.43 0.27 2.34
C11 0.36 0.41 1.21
H12 3.12 -0.90 -0.07
H13 2.67 -2.22 -1.27
H14 1.53 -1.67 0.10
H15 0.11 2.33 -1.81
H16 -0.81 1.08 -2.63
H17 0.87 1.38 -3.12
H18 -1.92 -0.44 -1.15
H19 -3.32 -0.71 0.88
H20 -0.02 0.47 3.32
H21 1.39 0.72 1.31

Forces:
C1 0.77 -1.75 -1.35
N2 0.03 -0.09 0.01
C3 0.02 -0.03 0.01
C4 -0.02 -0.01 0.01
C5 0.03 0.01 -0.02
C6 -0.04 -0.01 -0.01
C7 -0.01 0.00 0.01
C8 0.02 0.00 -0.01
Cl9 0.00 0.00 0.00
C10 -0.03 -0.01 -0.01
C11 0.00 -0.01 0.02
H12 0.04 -0.08 -0.07
H13 -0.89 2.01 1.46
H14 0.02 -0.07 -0.06
H15 0.00 0.00 0.00
H16 0.02 0.01 0.00
H17 0.01 0.00 -0.01
H18 0.01 0.00 0.01
H19 0.01 0.00 -0.01
H20 0.00 0.01 0.01
H21 0.01 0.00 -0.01

C=C/C=C\C(=C)C(C)C:

Positions:
C1 -2.35 3.03 0.75
C2 -1.51 2.05 0.39
C3 -1.94 0.87 -0.34
C4 -1.16 -0.12 -0.80
C5 0.31 -0.20 -0.71
C6 1.09 0.82 -1.08
C7 0.85 -1.52 -0.21
C8 0.44 -1.73 1.25
C9 2.35 -1.69 -0.37
H10 -3.40 2.99 0.48
H11 -2.01 3.88 1.32
H12 -0.47 2.11 0.66
H13 -2.93 0.79 -0.49
H14 -1.64 -0.98 -1.25
H15 0.66 1.74 -1.45
H16 2.17 0.76 -1.03
H17 0.35 -2.30 -0.80
H18 0.92 -0.97 1.88
H19 -0.63 -1.64 1.39
H20 0.76 -2.71 1.61
H21 2.66 -1.56 -1.40
H22 2.89 -0.96 0.25
H23 2.65 -2.68 -0.04

Forces:
C1 -0.01 -0.02 -0.02
C2 0.09 -0.02 0.01
C3 3.57 0.33 0.55
C4 0.11 0.03 0.03
C5 0.00 0.01 -0.01
C6 0.01 -0.01 0.01
C7 0.01 0.00 -0.01
C8 -0.01 -0.01 0.01
C9 0.04 -0.01 0.02
H10 0.00 0.01 0.00
H11 -0.01 0.01 0.00
H12 0.01 0.02 0.02
H13 -3.75 -0.32 -0.57
H14 -0.01 -0.01 -0.01
H15 -0.01 0.00 -0.01
H16 0.00 0.00 0.00
H17 -0.01 -0.01 0.00
H18 0.00 0.00 0.00
H19 0.00 0.00 0.00
H20 0.00 0.01 -0.01
H21 -0.01 0.00 0.01
H22 -0.01 -0.01 -0.01
H23 -0.01 0.02 -0.01